**Enthalpies of isomers, computed (gas phase, 298.15 K)**

**C13H13NO2 (±3 kJ/mol)**

isomer                                     relative enthalpy (kJ/mol)
N#Cc1ccc([C@@H]2CC[C@H]2CC(=O)O)cc1        0
CC(C)C(=O)CC(=O)c1ccc(C#N)cc1              1
N#CC/C(O)=C/C(=O)CCc1ccccc1                5
C=C[C@@H](C#CC)OC(=O)Cc1ccncc1             201
C=C[C@@H](CC#N)O/C=C\Oc1ccccc1             211
C#CC[C@@H]1CC[C@H]1c1ccc([N+](=O)[O-])cc1  461

**C7H10N2O (±0.8 kJ/mol)**

isomer                        relative enthalpy (kJ/mol)
N#C[C@@H]1CC[C@@H](C(N)=O)C1  0
N#C[C@@H]1CC[C@H](C(N)=O)C1   3

**C7H15N (±0.8 kJ/mol)**

isomer             relative enthalpy (kJ/mol)
C/N=C(\C)C(C)(C)C  0
C/N=C(/C)C(C)(C)C  27

**C7H14N4Si (±2 kJ/mol)**

isomer                   relative enthalpy (kJ/mol)
C[Si](C)(C)c1ncnc(N)c1N  0
C=CCC[Si](C)(C)n1cnnn1   160

**C16H15ClF3NOS2 (±1.4 kJ/mol)**

isomer                                                       relative enthalpy (kJ/mol)
N#C[C@@H]1CC[C@@]2(OC(F)(F)F)[C@@H]1CS[C@@H]2CSc1ccccc1Cl    0
N#C[C@@H]1CC[C@@]2(OC(F)(F)F)[C@@H](CSc3ccccc3Cl)SC[C@@H]12  2
N#C[C@@H]1CC[C@]2(OC(F)(F)F)[C@@H](CSc3ccccc3Cl)SC[C@@H]12   16
N#C[C@@H]1CC[C@@]2(OC(F)(F)F)[C@H](CSc3ccccc3Cl)SC[C@H]12    24

**C7H13BrO (±0.8 kJ/mol)**

isomer                   relative enthalpy (kJ/mol)
CO[C@H]1CC[C@H](Br)CC1   0
CO[C@H]1CC[C@@H](Br)CC1  2

**C10H12BN3O2 (±1.1 kJ/mol)**

isomer                                relative enthalpy (kJ/mol)
C#C[C@@H]1CN[C@@](C#CCN)(B(O)OC#N)C1  0
C#C[C@@H]1CN[C@](C#CCN)(B(O)OC#N)C1   16

**C6H11N3 (±0.8 kJ/mol)**

isomer           relative enthalpy (kJ/mol)
CN(C)C/C=N/CC#N  0
CN(C)C/C=N\CC#N  10